## Reaction energies, computed (gas phase, 298.15 K, machine-learned potential, ±5 kJ/mol)

reaction: type, heat of reaction (kJ/mol)
OC(O)C1CC1Oc1cccc2ncncc12 ⇌ O=CC1CC1Oc1cccc2ncncc12 + water (O): reverse of the hydration of the carbonyl group, 23.7
formaldehyde (C=O) + CC1CC1Oc1cccc2ncncc12 ⇌ O=CC1CC1Oc1cccc2ncncc12 + methane (C): reverse of the exchange of groups with methane, -50.7
CNC(=O)c1ccccc1NC(=O)C1CCC(CCNC(C)=O)S1 + water (O) ⇌ CC(=O)NCCC1CCC(C(=O)Nc2ccccc2C(=O)O)S1 + methylamine (CN): reverse of the condensation of the acid with methylamine, 5.0
CC(=O)NCCC1CCC(C(=O)Nc2cc(Cl)ccc2C(=O)O)S1 + hydrogen chloride (Cl) ⇌ CC(=O)NCCC1CCC(C(=O)Nc2ccccc2C(=O)O)S1 + chlorine (ClCl): reverse of the chlorination of the aromatic ring, 100.2
CN(C)C1(C)Cc2cc([N+](=O)[O-])cc(CCCc3nnc(NN)[nH]3)c2C1 + water (O) ⇌ CN(C)C1(C)Cc2cccc(CCCc3nnc(NN)[nH]3)c2C1 + nitric acid (O[N+](=O)[O-]): reverse of the nitration of the aromatic ring with nitric acid, 117.0
CN(C)C1(C)Cc2c(CCCc3nnc(NN)[nH]3)ccc([N+](=O)[O-])c2C1 + water (O) ⇌ CN(C)C1(C)Cc2cccc(CCCc3nnc(NN)[nH]3)c2C1 + nitric acid (O[N+](=O)[O-]): reverse of the nitration of the aromatic ring with nitric acid, 122.4